Enthalpies of isomers, computed (gas phase, 298.15 K)

C10H11F3N2O3 (±0.3 kcal/mol):

isomer                              ΔH relative to the lowest isomer listed (kcal/mol)
C=Cc1c(CC)c(O)n(/C=N/O)c1OC(F)(F)F  0.0
C=Cc1c(CC)c(O)n(/C=N\O)c1OC(F)(F)F  2.0

C15H20O (±0.3 kcal/mol):

isomer                             ΔH relative to the lowest isomer listed (kcal/mol)
c1ccc(O[C@@]23CCCCCC[C@@H]2C3)cc1  0.0
c1ccc(O[C@@]23CCCCCC[C@H]2C3)cc1   7.3

C9H10N6O2 (±0.7 kcal/mol):

isomer                                 ΔH relative to the lowest isomer listed (kcal/mol)
COC(=O)c1ncc2nc(CN)nnc2c1N             0.0
O=C(Nc1nc[nH]n1)c1nnccc1CCO            6.5
C=Cc1nc(NN)n(C(=O)Nc2ccoc2)n1          19.5
NN[C@@H](c1ccccc1)n1nncc1[N+](=O)[O-]  100.6

C4H9ClS (±0.3 kcal/mol):

isomer       ΔH relative to the lowest isomer listed (kcal/mol)
CC(C)(Cl)CS  0.0
CC(C)(S)CCl  1.5

C7H10F3NO (±0.2 kcal/mol):

isomer                         ΔH relative to the lowest isomer listed (kcal/mol)
FC(F)(F)O[C@@]12CCN[C@@H]1CC2  0.0
FC(F)(F)O[C@@]12CCN[C@H]1CC2   24.1

C11H16N2O (±0.6 kcal/mol):

isomer                       ΔH relative to the lowest isomer listed (kcal/mol)
COc1ccc(CC(=N)N(C)C)cc1      0.0
COc1ccc(C(=N)CN(C)C)cc1      7.5
COc1ccc(N2C[C@@H]2N(C)C)cc1  30.1

C10H14O2 (±0.2 kcal/mol):

isomer                            ΔH relative to the lowest isomer listed (kcal/mol)
C#C[C@@H]1COC[C@@H]2CCOC[C@@H]21  0.0
C#C[C@@H]1COC[C@@H]2CCOC[C@H]21   2.2
C#C[C@@H]1COC[C@H]2CCOC[C@@H]21   3.1
C#C[C@@H]1COC[C@H]2CCOC[C@H]21    3.3

C3H5N3O (±0.3 kcal/mol):

isomer        ΔH relative to the lowest isomer listed (kcal/mol)
OCn1nccn1     0.0
OCn1ccnn1     3.8
ONc1c[nH]cn1  14.3
ONc1cn[nH]c1  29.9